# Enthalpies of homolysis of CC(O)(O)CF, calculated (isolated molecules, 298.15 K, ±0.018 eV)

| bond | radicals formed | enthalpy of homolysis (eV) |
| --- | --- | --- |
| C-C | [CH3] (methyl radical) + O[C](O)CF | 3.870 |
| C-O | C[C](O)CF + [OH] (hydroxyl radical) | 4.291 |
| C-C | C[C](O)O + [CH2]F | 3.900 |
| C-F | [CH2]C(C)(O)O + [F] (fluorine atom) | 4.914 |
| C-H | [CH2]C(O)(O)CF + [H] (hydrogen atom) | 4.487 |
| O-H | CC([O])(O)CF + [H] (hydrogen atom) | 4.704 |
| C-H | CC(O)(O)[CH]F + [H] (hydrogen atom) | 4.413 |